Bond dissociation enthalpies (computed, gas phase, 298.15 K, machine-learned potential, ±2 kJ/mol)

O=[N+]([O-])c1ccc(C(CO)CO)cc1:

| bond | radicals formed | bond dissociation enthalpy (kJ/mol) |
| --- | --- | --- |
| C-H | O=[N+]([O-])c1[c]cc(C(CO)CO)cc1 + [H] | 483 |
| C-H | O=[N+]([O-])c1c[c]c(C(CO)CO)cc1 + [H] | 475 |
| O-H | [O]CC(CO)c1ccc([N+](=O)[O-])cc1 + [H] | 441 |
| C-C | O=[N+]([O-])c1cc[c]cc1 + OC[CH]CO | 433 |
| C-O | [CH2]C(CO)c1ccc([N+](=O)[O-])cc1 + [OH] | 395 |
| C-H | O=[N+]([O-])c1ccc(C([CH]O)CO)cc1 + [H] | 390 |
| C-H | O=[N+]([O-])c1ccc([C](CO)CO)cc1 + [H] | 373 |
| C-C | O=[N+]([O-])c1ccc([CH]CO)cc1 + [CH2]O | 315 |
| C-N | O=[N+][O-] + OCC(CO)c1cc[c]cc1 | 308 |

C=C(C1CO1)S(C)=O:

| bond | radicals formed | bond dissociation enthalpy (kJ/mol) |
| --- | --- | --- |
| C-H | [CH]=C(C1CO1)S(C)=O + [H] | 469 |
| C-C | C=[C]S(C)=O + [CH]1CO1 | 445 |
| C-H | C=C(C1[CH]O1)S(C)=O + [H] | 435 |
| C-H | [CH2]S(=O)C(=C)C1CO1 + [H] | 427 |
| C-H | C=C([C]1CO1)S(C)=O + [H] | 401 |
| C-S | C=[C]C1CO1 + C[S]=O | 266 |
| C-S | C=C([S]=O)C1CO1 + [CH3] | 222 |